**Conformers of CN[C@H]1N[C@]2(B(O)O)N[C@H](CCl)O[C@@H]2[C@H]1F (computed, isolated molecules, atoms numbered as in the SMILES, hydrogens last, machine-learned potential, ±0.1 kcal/mol)**

conformer,shape,energy above the lowest (kcal/mol)
1,C1-N2-C3-N4 80°; N4-C5-B6-O7 -121°; C5-B6-O7-H23 3°; C5-B6-O8-H24 -2°; N9-C10-C11-Cl12 175°; hydrogen bond O7-H···N9 2.18 Å; hydrogen bond O8-H···N2 1.88 Å,0.00
2,C1-N2-C3-N4 61°; N4-C5-B6-O7 -1°; C5-B6-O7-H23 -180°; C5-B6-O8-H24 178°; N9-C10-C11-Cl12 -55°,5.20
3,C1-N2-C3-N4 162°; N4-C5-B6-O7 148°; C5-B6-O7-H23 -6°; C5-B6-O8-H24 -4°; N9-C10-C11-Cl12 -55°,7.36
4,C1-N2-C3-N4 85°; N4-C5-B6-O7 151°; C5-B6-O7-H23 -7°; C5-B6-O8-H24 -3°; N9-C10-C11-Cl12 -55°,7.47
5,C1-N2-C3-N4 85°; N4-C5-B6-O7 173°; C5-B6-O7-H23 176°; C5-B6-O8-H24 -179°; N9-C10-C11-Cl12 174°,9.22